Relaxed molecules, calculated positions (nm). Atoms in the order of the SMILES, hydrogens last

C1: at (-0.0377, 0.0210, -0.3617)
C2: at (-0.0224, 0.0773, -0.2411)
C3: at (0.0010, -0.0043, -0.1235)
C4: at (0.0171, 0.0382, 0.0038)
C5: at (0.0110, 0.1845, 0.0384)
C6: at (-0.0678, 0.2263, 0.1596)
O7: at (0.0655, 0.2665, -0.0326)
C8: at (0.0414, -0.0587, 0.1137)
O9: at (0.0672, -0.0196, 0.2261)
C10: at (0.0363, -0.2087, 0.0846)
N11: at (0.0606, -0.2934, 0.1992)
H12: at (-0.0555, 0.0808, -0.4498)
H13: at (-0.0320, -0.0863, -0.3745)
H14: at (-0.0257, 0.1846, -0.2294)
H15: at (0.0033, -0.1111, -0.1425)
H16: at (-0.1010, 0.3288, 0.1455)
H17: at (-0.0031, 0.2204, 0.2469)
H18: at (-0.1524, 0.1603, 0.1773)
H19: at (-0.0614, -0.2324, 0.0421)
H20: at (0.1097, -0.2317, 0.0072)
H21: at (0.1514, -0.2718, 0.2382)
H22: at (-0.0054, -0.2705, 0.2725)

SMILES: C=C/C=C(\C(C)=O)C(=O)CN


C1: at (-0.0171, -0.2285, 0.1636)
C2: at (0.0339, -0.1311, 0.0615)
O3: at (0.1515, -0.1108, 0.0427)
C4: at (-0.0717, -0.0575, -0.0200)
C5: at (-0.0175, 0.0717, -0.0717)
N6: at (-0.0073, 0.0824, -0.1988)
O7: at (0.0442, 0.2058, -0.2410)
C8: at (0.0179, 0.1721, 0.0360)
O9: at (-0.0150, 0.1495, 0.1494)
O10: at (0.0847, 0.2818, 0.0023)
H11: at (0.0647, -0.2885, 0.2020)
H12: at (-0.0626, -0.1719, 0.2450)
H13: at (-0.0944, -0.2923, 0.1209)
H14: at (-0.1597, -0.0395, 0.0416)
H15: at (-0.1004, -0.1209, -0.1040)
H16: at (0.0509, 0.1949, -0.3360)
H17: at (0.0979, 0.2831, -0.0937)

SMILES: CC(=O)C/C(=N/O)C(=O)O